Calculated proton affinities of FC1CC(C(F)(F)F)CO1 (gas phase, 298.15 K, ±0.5 kcal/mol):

ion formed: atom, proton affinity (kcal/mol)
- FC1CC(C(F)(F)F)C[OH+]1: O, 178.2